# Tautomers (computed, isolated molecules, 298.15 K, ±0.5 kcal/mol)

tautomer A: tautomer B, ΔH (A to B) (kcal/mol), ΔG (A to B) (kcal/mol), B at equilibrium (%)
OC(O)=CNC(F)F: O=C(O)CNC(F)F, -21.4, -21.5, >99
COC(O)=CC(C)C(F)(F)F: COC(=O)CC(C)C(F)(F)F, -24.7, -24.7, >99
CC(C)(C)c1ncc(-c2ccccc2)[nH]1: CC(C)(C)c1nc(-c2ccccc2)c[nH]1, -1.1, -1.1, 86